# Interaction energies, calculated (isolated molecules, molecules kept rigid in the shapes that they have in contact, zero with the same shapes far apart, from a machine-learned potential, ±0.4 kJ/mol)

## Br[C@@H]1COCO1 and CC=O (acetaldehyde), O···C

distance (Å): interaction energy (kJ/mol)
- 2.64: -11
- 2.84: -21
- 3.04: -23
- 3.24: -22
- 3.44: -19
- 3.74: -15
- 4.04: -11
- 4.54: -7
- 5.04: -4
- 6.04: -2
- 7.04: -1
- 9.04: 0

## Cl[C@@H]1CCCO1 and CC=O (acetaldehyde), O···C

- 2.44: -11
- 2.64: -20
- 2.84: -22
- 3.04: -21
- 3.24: -18
- 3.54: -14
- 3.84: -11
- 4.34: -7
- 4.84: -5
- 5.84: -2
- 6.84: -1
- 8.84: -1

## C=CCC(F)F and C#N (hydrogen cyanide), C···C

- 3.19: -13
- 3.39: -17
- 3.59: -18
- 3.79: -17
- 3.99: -16
- 4.29: -13
- 4.59: -11
- 5.09: -7
- 5.59: -5
- 6.59: -3
- 7.59: -2
- 9.59: -1

## CCC[C@@H]1CO1 and CBr (bromomethane), H···Br

- 2.63: -11
- 2.83: -17
- 3.03: -19
- 3.23: -18
- 3.43: -16
- 3.73: -13
- 4.03: -10
- 4.53: -6
- 5.03: -4
- 6.03: -2
- 7.03: -1
- 9.03: 0

## CC#CC#N and c1ccsc1 (thiophene), C···S

- 3.29: -9
- 3.49: -15
- 3.69: -16
- 3.89: -15
- 4.09: -14
- 4.39: -11
- 4.69: -8
- 5.19: -5
- 5.69: -3
- 6.69: -2
- 7.69: -1
- 9.69: 0

## C[P@@H]C(N)=O and CC=O (acetaldehyde), O···C

- 2.43: -18
- 2.63: -30
- 2.83: -33
- 3.03: -31
- 3.23: -28
- 3.53: -22
- 3.83: -17
- 4.33: -11
- 4.83: -7
- 5.83: -4
- 6.83: -2
- 8.83: -1